Reaction thermochemistry (calculated, gas phase, 298.15 K, machine-learned potential, ±0.03 eV)

| reaction | type | heat of reaction (eV) |
| --- | --- | --- |
| CSCNC(=O)NC[N+](=O)[O-] + water, O → CSCNC(=O)O + NC[N+](=O)[O-] | hydrolysis of the C(=O)-N bond | 0.149 |
| CSCNC(=O)NC[N+](=O)[O-] + chlorine, ClCl → CSC(Cl)NC(=O)NC[N+](=O)[O-] + hydrogen chloride, Cl | chlorination of a saturated carbon | -1.181 |
| CSCNC(=O)NC[N+](=O)[O-] + water, O → CSCN + O=C(O)NC[N+](=O)[O-] | hydrolysis of the C(=O)-N bond | 0.235 |
| CSCNC(=O)NC[N+](=O)[O-] + hydrogen peroxide, OO → CS(=O)CNC(=O)NC[N+](=O)[O-] + water, O | oxidation of the sulfur atom with hydrogen peroxide | -2.275 |
| CSCNC(=O)NC[N+](=O)[O-] + 3 hydrogen, [H][H] → CSCNC(=O)NCN + 2 water, O | reduction of the nitro group with hydrogen | -4.555 |
| CSCNC(=O)NC[N+](=O)[O-] + chlorine, ClCl → O=C(NCSCCl)NC[N+](=O)[O-] + hydrogen chloride, Cl | chlorination of a saturated carbon | -1.171 |